# Enthalpies of isomers (calculated, gas phase, 298.15 K)

## C5H11NOS2 (±0.4 kcal/mol)

isomer,enthalpy above the lowest of these (kcal/mol)
NCCSSC[C@@H]1CO1,31.7
CSN1CCO[C@@H](S)C1,25.4
CSCC(=O)N(C)CS,1.5
CC(=O)CCSSCN,0.0

## C7H10O5 (±0.5 kcal/mol)

isomer,enthalpy above the lowest of these (kcal/mol)
CO/C(O)=C/C(=O)COC(C)=O,31.4
O=C(O)CCOC(=O)/C=C/CO,30.2
CC(=O)COC(=O)COC(C)=O,23.2
O=C(O)CCC(=O)CCC(=O)O,0.0

## C12H22N2 (±0.2 kcal/mol)

isomer,enthalpy above the lowest of these (kcal/mol)
C1C[C@@H]2CCC[C@H]3NCN[C@@H]3C[C@@H]2C1,3.9
C1C[C@@H]2CCC[C@@H]3NCN[C@@H]3C[C@@H]2C1,2.9
C1C[C@@H]2CCC[C@@H]3NCN[C@H]3C[C@@H]2C1,2.4
C1C[C@@H]2CCC[C@@H]3NCN[C@H]3C[C@H]2C1,0.0

## C12H16N2O2S (±0.7 kcal/mol)

isomer,enthalpy above the lowest of these (kcal/mol)
CO[C@@H]1C[C@@H](/C=C/c2ccncc2)[C@@H](NO)S1,69.9
CC(C)c1nccn1C#C[C@@H]1CS[C@](C)(O)O1,57.4
CC(C)(C)[C@@H]1[C@H](S)Cc2oncc2[C@@]1(O)C#N,52.7
O=S(=O)(c1ccc2c(c1)CNCC2)C1CNC1,47.3
C=C[C@@H](N/C=C\c1ccc(N)cc1)S(C)(=O)=O,41.7
c1cnnc(OC[C@@H]2O[C@H]3CCCC[C@H]3S2)c1,41.5
C=C/C=C/c1cc(S(=O)(=O)NC(C)C)ccn1,39.3
O=S(=O)(Nc1ccncc1)[C@@H]1CC[C@H]2CC[C@H]21,32.7
CC(=O)CC[C@@H]1C[C@@H](Sc2ccncn2)CO1,21.8
CC(C)(C)c1ccc2nc(S(C)(=O)=O)[nH]c2c1,9.0
CC(=O)c1ccsc1C(=O)N[C@@H]1CCCNC1,3.5
CC(C)(C)c1nc2ccc(S(C)(=O)=O)cc2[nH]1,0.0

## C17H26N2O2 (±0.3 kcal/mol)

isomer,enthalpy above the lowest of these (kcal/mol)
CCO[C@@H]1CCC[C@H](C(=O)c2cc3c([nH]2)C[C@@H](NC)C3)C1,2.0
CCO[C@@H]1CCC[C@H](C(=O)c2cc3c([nH]2)C[C@H](NC)C3)C1,1.2
CCO[C@@H]1CCC[C@@H](C(=O)c2cc3c([nH]2)C[C@@H](NC)C3)C1,0.6
CCO[C@@H]1CCC[C@@H](C(=O)c2cc3c([nH]2)C[C@H](NC)C3)C1,0.0

## C7H5N5O3S (±0.7 kcal/mol)

isomer,enthalpy above the lowest of these (kcal/mol)
Cc1cnc([N+](=O)[O-])n1C(=O)c1cnsn1,35.1
O=C(OCSc1cncnn1)c1nnco1,19.0
CS(=O)(=O)c1nc2[nH]nnc2c(O)c1C#N,0.0

## C10H11NO2 (±0.2 kcal/mol)

isomer,enthalpy above the lowest of these (kcal/mol)
C=C/C=C(/CC(C)=O)C(=O)CC#N,2.7
C=C/C=C(\CC(C)=O)C(=O)CC#N,0.0

## C12H19NO2 (±0.2 kcal/mol)

isomer,enthalpy above the lowest of these (kcal/mol)
CC(C)C[C@@H](O)[C@@H](O)c1ccc(N)cc1,1.2
CC(C)C[C@@H](O)[C@H](O)c1ccc(N)cc1,0.0